Computed vibrations (gas phase, harmonic)

CC(=O)Nc1cc(F)ccc1C(=O)O, C9H8FNO3

Vibrational wavenumbers, cm⁻¹: 13, 46, 77, 88, 106, 144, 225, 247, 301, 307, 335, 368, 433, 459, 522, 577, 586, 595, 607, 647, 676, 715, 738, 772, 799, 801, 844, 917, 969, 980, 993, 1037, 1060, 1096, 1147, 1196, 1214, 1266, 1278, 1320, 1339, 1403, 1405, 1473, 1477, 1496, 1514, 1580, 1647, 1662, 1754, 1771, 3055, 3130, 3173, 3223, 3237, 3262, 3500, 3776
Zero-point energy: 102.0 kcal/mol
Entropy at 298.15 K (vibrations below 60 cm^-1 counted as 60): 470.1 J/(mol K)
Rotational constants (GHz): 0.736, 0.646, 0.345

CC(=O)Nc1cc(F)cnn1, C6H6FN3O

Vibrational wavenumbers, cm⁻¹: 15, 59, 79, 153, 232, 244, 313, 346, 443, 467, 528, 556, 569, 650, 654, 690, 757, 793, 907, 926, 968, 994, 1023, 1046, 1060, 1157, 1169, 1203, 1262, 1325, 1393, 1409, 1478, 1489, 1498, 1547, 1616, 1640, 1767, 3059, 3137, 3166, 3217, 3258, 3620
Zero-point energy: 77.0 kcal/mol
Entropy at 298.15 K (vibrations below 60 cm^-1 counted as 60): 412.9 J/(mol K)
Rotational constants (GHz): 2.386, 0.683, 0.533